## Enthalpies of homolysis, computed (gas phase, 298.15 K, ±0.5 kcal/mol)

### OCN1CCC(F)CC1

| bond | radicals formed | enthalpy of homolysis (kcal/mol) |
| --- | --- | --- |
| C-N | [CH2]O + FC1CC[N]CC1 | 82.4 |
| C-O | hydroxyl radical ([OH]) + [CH2]N1CCC(F)CC1 | 90.6 |
| C-H | OCN1[CH]CC(F)CC1 + hydrogen atom ([H]) | 93.5 |
| C-H | O[CH]N1CCC(F)CC1 + hydrogen atom ([H]) | 95.2 |
| C-H | OCN1CC[C](F)CC1 + hydrogen atom ([H]) | 98.6 |
| C-H | OCN1C[CH]C(F)CC1 + hydrogen atom ([H]) | 101.4 |
| O-H | [O]CN1CCC(F)CC1 + hydrogen atom ([H]) | 105.1 |
| C-F | OCN1CC[CH]CC1 + fluorine atom ([F]) | 115.3 |

### CN(CC(N)=O)C(=O)CC(N)=O

| bond | radicals formed | enthalpy of homolysis (kcal/mol) |
| --- | --- | --- |
| C-C | [CH2]N(C)C(=O)CC(N)=O + N[C]=O | 81.0 |
| C-C | [CH2]C(=O)N(C)CC(N)=O + N[C]=O | 84.9 |
| C-C | CN([C]=O)CC(N)=O + [CH2]C(N)=O | 85.4 |
| C-N | C[N]C(=O)CC(N)=O + [CH2]C(N)=O | 89.0 |
| C-H | CN([CH]C(N)=O)C(=O)CC(N)=O + hydrogen atom ([H]) | 89.8 |
| C-N | methyl radical ([CH3]) + NC(=O)C[N]C(=O)CC(N)=O | 91.3 |
| C-N | C[N]CC(N)=O + NC(=O)C[C]=O | 92.1 |
| C-H | CN(CC(N)=O)C(=O)[CH]C(N)=O + hydrogen atom ([H]) | 92.9 |
| C-H | [CH2]N(CC(N)=O)C(=O)CC(N)=O + hydrogen atom ([H]) | 94.1 |
| C-N | CN(C[C]=O)C(=O)CC(N)=O + amino radical ([NH2]) | 100.7 |
| C-N | CN(CC(N)=O)C(=O)C[C]=O + amino radical ([NH2]) | 101.5 |
| N-H | CN(CC([NH])=O)C(=O)CC(N)=O + hydrogen atom ([H]) | 114.0 |
| N-H | CN(CC(N)=O)C(=O)CC([NH])=O + hydrogen atom ([H]) | 114.2 |

### C[Si](C)(C)c1cc(F)cnn1

| bond | radicals formed | enthalpy of homolysis (kcal/mol) |
| --- | --- | --- |
| C-Si | methyl radical ([CH3]) + C[Si](C)c1cc(F)cnn1 | 92.1 |
| C-Si | C[Si](C)C + Fc1c[c]nnc1 | 100.5 |
| C-H | [CH2][Si](C)(C)c1cc(F)cnn1 + hydrogen atom ([H]) | 101.2 |
| C-H | C[Si](C)(C)c1cc(F)[c]nn1 + hydrogen atom ([H]) | 109.0 |
| C-H | C[Si](C)(C)c1[c]c(F)cnn1 + hydrogen atom ([H]) | 112.4 |
| C-F | C[Si](C)(C)c1c[c]cnn1 + fluorine atom ([F]) | 123.5 |

### O=C(O)C1COC(C2CC2)C1

| bond | radicals formed | enthalpy of homolysis (kcal/mol) |
| --- | --- | --- |
| C-C | O=[C]O + [CH]1COC(C2CC2)C1 | 90.3 |
| C-H | O=C(O)[C]1COC(C2CC2)C1 + hydrogen atom ([H]) | 91.0 |
| C-H | O=C(O)C1CO[C](C2CC2)C1 + hydrogen atom ([H]) | 92.5 |
| C-H | O=C(O)C1[CH]OC(C2CC2)C1 + hydrogen atom ([H]) | 92.8 |
| C-C | O=C(O)C1C[CH]OC1 + [CH]1CC1 | 95.6 |
| C-H | O=C(O)C1[CH]C(C2CC2)OC1 + hydrogen atom ([H]) | 99.8 |
| C-H | O=C(O)C1COC([C]2CC2)C1 + hydrogen atom ([H]) | 107.2 |
| C-H | O=C(O)C1COC(C2[CH]C2)C1 + hydrogen atom ([H]) | 108.9 |
| O-H | [O]C(=O)C1COC(C2CC2)C1 + hydrogen atom ([H]) | 109.5 |
| C-O | O=[C]C1COC(C2CC2)C1 + hydroxyl radical ([OH]) | 109.7 |

### C=Cc1ccc(S(C)(=O)=O)cc1Cl

| bond | radicals formed | enthalpy of homolysis (kcal/mol) |
| --- | --- | --- |
| C-S | C=Cc1ccc([S](=O)=O)cc1Cl + methyl radical ([CH3]) | 72.0 |
| C-S | C=Cc1cc[c]cc1Cl + C[S](=O)=O | 82.6 |
| C-Cl | C=Cc1[c]cc(S(C)(=O)=O)cc1 + chlorine atom ([Cl]) | 95.2 |
| C-H | C=[C]c1ccc(S(C)(=O)=O)cc1Cl + hydrogen atom ([H]) | 102.3 |
| C-H | [CH2]S(=O)(=O)c1ccc(C=C)c(Cl)c1 + hydrogen atom ([H]) | 104.3 |
| C-H | [CH]=Cc1ccc(S(C)(=O)=O)cc1Cl + hydrogen atom ([H]) | 111.0 |
| C-H | C=Cc1[c]cc(S(C)(=O)=O)cc1Cl + hydrogen atom ([H]) | 112.6 |
| C-H | C=Cc1c[c]c(S(C)(=O)=O)cc1Cl + hydrogen atom ([H]) | 115.0 |
| C-H | C=Cc1ccc(S(C)(=O)=O)[c]c1Cl + hydrogen atom ([H]) | 116.0 |
| C-C | vinyl radical ([CH]=C) + CS(=O)(=O)c1cc[c]c(Cl)c1 | 117.6 |

### ClC1C2CC12

| bond | radicals formed | enthalpy of homolysis (kcal/mol) |
| --- | --- | --- |
| C-Cl | chlorine atom ([Cl]) + [CH]1C2CC12 | 86.4 |
| C-H | ClC1C2[CH]C12 + hydrogen atom ([H]) | 102.8 |
| C-H | Cl[C]1C2CC12 + hydrogen atom ([H]) | 105.6 |
| C-H | ClC1[C]2CC21 + hydrogen atom ([H]) | 112.2 |

### C=CC(NC=Cc1ccc(N)cc1)NC(C)=O

| bond | radicals formed | enthalpy of homolysis (kcal/mol) |
| --- | --- | --- |
| C-N | C=C[CH]NC(C)=O + [NH]C=Cc1ccc(N)cc1 | 47.0 |
| C-N | C=C[CH]NC=Cc1ccc(N)cc1 + CC([NH])=O | 75.3 |
| N-H | C=CC([N]C=Cc1ccc(N)cc1)NC(C)=O + hydrogen atom ([H]) | 78.1 |
| C-H | C=C[C](NC=Cc1ccc(N)cc1)NC(C)=O + hydrogen atom ([H]) | 81.2 |
| N-H | C=CC(NC=Cc1ccc([NH])cc1)NC(C)=O + hydrogen atom ([H]) | 86.7 |
| C-C | C=CC(N[C]=O)NC=Cc1ccc(N)cc1 + methyl radical ([CH3]) | 89.0 |
| C-C | vinyl radical ([CH]=C) + CC(=O)N[CH]NC=Cc1ccc(N)cc1 | 93.7 |
| C-N | C=CC([NH])NC=Cc1ccc(N)cc1 + acetyl radical (C[C]=O) | 97.5 |
| C-H | [CH2]C(=O)NC(C=C)NC=Cc1ccc(N)cc1 + hydrogen atom ([H]) | 98.9 |
| C-N | C=CC([NH])NC(C)=O + [CH]=Cc1ccc(N)cc1 | 100.5 |
| N-H | C=CC([N]C(C)=O)NC=Cc1ccc(N)cc1 + hydrogen atom ([H]) | 101.5 |
| C-H | C=CC(NC=[C]c1ccc(N)cc1)NC(C)=O + hydrogen atom ([H]) | 103.2 |
| C-N | C=CC(NC=Cc1cc[c]cc1)NC(C)=O + amino radical ([NH2]) | 103.9 |
| C-H | C=CC(N[C]=Cc1ccc(N)cc1)NC(C)=O + hydrogen atom ([H]) | 106.1 |
| C-H | C=[C]C(NC=Cc1ccc(N)cc1)NC(C)=O + hydrogen atom ([H]) | 110.5 |
| C-H | [CH]=CC(NC=Cc1ccc(N)cc1)NC(C)=O + hydrogen atom ([H]) | 111.7 |
| C-H | C=CC(NC=Cc1[c]cc(N)cc1)NC(C)=O + hydrogen atom ([H]) | 112.7 |
| C-H | C=CC(NC=Cc1c[c]c(N)cc1)NC(C)=O + hydrogen atom ([H]) | 113.0 |
| C-C | [CH]=CNC(C=C)NC(C)=O + Nc1cc[c]cc1 | 119.2 |

### O=C(O)OCc1ccc(Cl)cc1

| bond | radicals formed | enthalpy of homolysis (kcal/mol) |
| --- | --- | --- |
| C-O | [O]C(=O)O + [CH2]c1ccc(Cl)cc1 | 76.8 |
| C-H | O=C(O)O[CH]c1ccc(Cl)cc1 + hydrogen atom ([H]) | 86.8 |
| C-Cl | O=C(O)OCc1cc[c]cc1 + chlorine atom ([Cl]) | 97.0 |
| C-O | O=[C]O + [O]Cc1ccc(Cl)cc1 | 101.8 |
| C-C | [CH2]OC(=O)O + Clc1cc[c]cc1 | 103.2 |
| O-H | [O]C(=O)OCc1ccc(Cl)cc1 + hydrogen atom ([H]) | 110.4 |
| C-O | O=[C]OCc1ccc(Cl)cc1 + hydroxyl radical ([OH]) | 111.7 |
| C-H | O=C(O)OCc1[c]cc(Cl)cc1 + hydrogen atom ([H]) | 113.2 |
| C-H | O=C(O)OCc1c[c]c(Cl)cc1 + hydrogen atom ([H]) | 114.6 |